Computed tautomeric equilibria (gas phase, 298.15 K, ±1.9 to 4 kJ/mol):

tautomer A	tautomer B	ΔH (A to B) (kJ/mol)	ΔG (A to B) (kJ/mol)
CC(C)=C1C=CC(O)=CN1	CC(C)c1ccc(O)cn1	-112	-105
C=C(C)C1=CCC(=O)CN1	CC(C)c1ccc(O)cn1	-99	-98
CC(C)=C1C=CC(=O)CN1	CC(C)c1ccc(O)cn1	-84	-81
C=C(C)C1=CC=C(O)CN1	CC(C)c1ccc(O)cn1	-125	-124
OCC1COC(O)=C1C1CC1	O=C1OCC(CO)C1C1CC1	-91	-91
CC(C)C1C=C(O)N(C(C)(C)C)C1	CC(C)C1CC(=O)N(C(C)(C)C)C1	-120	-120
C=CC(S)OC(O)=Cc1ccncc1	C=CC(S)OC(=O)Cc1ccncc1	-93	-93
C=CC(S)OC(=O)C=C1C=CNC=C1	C=CC(S)OC(=O)Cc1ccncc1	-44	-45
CC(=O)N1CCOC(=C(O)O)C1	CC(=O)N1CCOC(C(=O)O)C1	-99	-96
C=C(O)N1CCOC(C(=O)O)C1	CC(=O)N1CCOC(C(=O)O)C1	-98	-100
C=C(O)N1CCOC(=C(O)O)C1	CC(=O)N1CCOC(C(=O)O)C1	-200	-199
OC1=C(c2ccco2)CCC1	O=C1CCCC1c1ccco1	-11	-13
OC1=CCCC1c1ccco1	O=C1CCCC1c1ccco1	-44	-45
C#CC1CCC(=C(O)O)C1	C#CC1CCC(C(=O)O)C1	-101	-98
C#CCC(C=C)OC(O)=CC=C	C#CCC(C=C)OC(=O)CC=C	-84	-85
N=NC(=NC1=NN=C2NC=NC=C2N1)c1cccnc1[N+](=O)[O-]	NNC(=Nc1nnc2ncncc2n1)c1cccnc1[N+](=O)[O-]	-88	-86
N=NC(=NC1=NC2=CN=CNC2=NN1)c1cccnc1[N+](=O)[O-]	NNC(=Nc1nnc2ncncc2n1)c1cccnc1[N+](=O)[O-]	-69	-67
NN=C(N=c1nnc2ncncc2[nH]1)c1cccnc1[N+](=O)[O-]	NNC(=Nc1nnc2ncncc2n1)c1cccnc1[N+](=O)[O-]	-17	-19
NN=C(N=c1nc2cncnc2n[nH]1)c1cccnc1[N+](=O)[O-]	NNC(=Nc1nnc2ncncc2n1)c1cccnc1[N+](=O)[O-]	-30	-33
O=NCC1(C(F)F)CCCOC1	ON=CC1(C(F)F)CCCOC1	-63	-63
O=[N+]([O-])c1ccc(C=C(O)O)cc1	O=C(O)Cc1ccc([N+](=O)[O-])cc1	-84	-84
COC(O)=Cc1nccc2c(F)c(OC)ccc12	COC(=O)Cc1nccc2c(F)c(OC)ccc12	-36	-39
COC(=O)C=C1NC=Cc2c1ccc(OC)c2F	COC(=O)Cc1nccc2c(F)c(OC)ccc12	1	-1